**Computed conformers of C=C(C)c1ccc(-c2ccc(N)cc2)s1 (isolated molecules, atoms numbered as in the SMILES, hydrogens last, from a machine-learned potential, ±0.4 kJ/mol)**

conformer  shape                                                     energy above the lowest (kJ/mol)
1          C1-C2-C4-C5 16°; C6-C7-C8-C9 153°; C10-C11-N12-H25 -156°  0.0
2          C1-C2-C4-C5 -19°; C6-C7-C8-C9 152°; C10-C11-N12-H25 27°   0.1
3          C1-C2-C4-C5 23°; C6-C7-C8-C9 26°; C10-C11-N12-H25 -157°   0.1